**Calculated enthalpies of homolysis (isolated molecules, 298.15 K, some bonds left out, ±0.5 kcal/mol)**

COCC(C)C(F)(F)F:

| bond | radicals formed | enthalpy of homolysis (kcal/mol) |
| --- | --- | --- |
| C-F | COCC(C)[C](F)F + [F] (fluorine atom) | 127.7 |
| C-H | [CH2]C(COC)C(F)(F)F + [H] (hydrogen atom) | 102.8 |
| C-C | C[CH]COC + F[C](F)F | 100.3 |
| C-H | COC[C](C)C(F)(F)F + [H] (hydrogen atom) | 100.2 |
| C-H | [CH2]OCC(C)C(F)(F)F + [H] (hydrogen atom) | 96.8 |
| C-H | CO[CH]C(C)C(F)(F)F + [H] (hydrogen atom) | 95.5 |
| C-C | COC[CH]C(F)(F)F + [CH3] (methyl radical) | 92.6 |
| C-C | [CH2]OC + C[CH]C(F)(F)F | 86.8 |
| C-O | C[O] (methoxy radical) + [CH2]C(C)C(F)(F)F | 86.0 |
| C-O | [CH3] (methyl radical) + CC(C[O])C(F)(F)F | 84.0 |

CC(C)CC(CO)CCO:

| bond | radicals formed | enthalpy of homolysis (kcal/mol) |
| --- | --- | --- |
| O-H | CC(C)CC(C[O])CCO + [H] (hydrogen atom) | 106.7 |
| O-H | CC(C)CC(CO)CC[O] + [H] (hydrogen atom) | 104.8 |
| C-H | [CH2]C(C)CC(CO)CCO + [H] (hydrogen atom) | 101.7 |
| C-H | CC(C)[CH]C(CO)CCO + [H] (hydrogen atom) | 98.9 |
| C-H | CC(C)CC([CH]CO)CO + [H] (hydrogen atom) | 98.7 |
| C-H | C[C](C)CC(CO)CCO + [H] (hydrogen atom) | 96.4 |
| C-O | [CH2]C(CCO)CC(C)C + [OH] (hydroxyl radical) | 95.7 |
| C-O | [CH2]CC(CO)CC(C)C + [OH] (hydroxyl radical) | 95.5 |
| C-H | CC(C)C[C](CO)CCO + [H] (hydrogen atom) | 95.3 |
| C-H | CC(C)CC(CO)C[CH]O + [H] (hydrogen atom) | 95.0 |
| C-H | CC(C)CC([CH]O)CCO + [H] (hydrogen atom) | 94.2 |
| C-C | CC(C)C[CH]CO + [CH2]CO | 89.1 |
| C-C | [CH3] (methyl radical) + C[CH]CC(CO)CCO | 88.5 |
| C-C | [CH2]C(CO)CC(C)C + [CH2]O | 87.0 |
| C-C | [CH2]C(C)C + OC[CH]CCO | 86.7 |
| C-C | C[CH]C (isopropyl radical) + [CH2]C(CO)CCO | 86.6 |
| C-C | CC(C)C[CH]CCO + [CH2]O | 86.0 |

CC#CCO:

| bond | radicals formed | enthalpy of homolysis (kcal/mol) |
| --- | --- | --- |
| C-C | [CH3] (methyl radical) + [C]#CCO | 125.8 |
| C-C | [C]#CC + [CH2]O | 119.1 |
| O-H | CC#CC[O] + [H] (hydrogen atom) | 106.0 |
| C-H | [CH2]C#CCO + [H] (hydrogen atom) | 91.2 |
| C-H | CC#C[CH]O + [H] (hydrogen atom) | 83.7 |
| C-O | [CH2]C#CC + [OH] (hydroxyl radical) | 80.6 |

CC(=O)c1cccc(OCO)c1:

| bond | radicals formed | enthalpy of homolysis (kcal/mol) |
| --- | --- | --- |
| C-H | CC(=O)c1cc[c]c(OCO)c1 + [H] (hydrogen atom) | 113.6 |
| C-H | CC(=O)c1[c]ccc(OCO)c1 + [H] (hydrogen atom) | 112.8 |
| C-H | CC(=O)c1c[c]cc(OCO)c1 + [H] (hydrogen atom) | 112.7 |
| C-H | CC(=O)c1[c]c(OCO)ccc1 + [H] (hydrogen atom) | 112.4 |
| O-H | CC(=O)c1cccc(OC[O])c1 + [H] (hydrogen atom) | 105.6 |
| C-O | CC(=O)c1c[c]ccc1 + [O]CO | 100.0 |
| C-O | [CH2]Oc1cccc(C(C)=O)c1 + [OH] (hydroxyl radical) | 98.0 |
| C-C | C[C]=O (acetyl radical) + OCOc1c[c]ccc1 | 97.7 |
| C-H | CC(=O)c1cccc(O[CH]O)c1 + [H] (hydrogen atom) | 97.0 |
| C-H | [CH2]C(=O)c1cccc(OCO)c1 + [H] (hydrogen atom) | 96.6 |
| C-C | [CH3] (methyl radical) + O=[C]c1cccc(OCO)c1 | 84.9 |
| C-O | CC(=O)c1cccc([O])c1 + [CH2]O | 70.4 |

C[N+]([O-])=CN:

| bond | radicals formed | enthalpy of homolysis (kcal/mol) |
| --- | --- | --- |
| C-N | [CH]=[N+](C)[O-] + [NH2] (amino radical) | 112.4 |
| C-H | [CH2][N+]([O-])=CN + [H] (hydrogen atom) | 92.8 |
| N-H | C[N+]([O-])=C[NH] + [H] (hydrogen atom) | 74.4 |

NC(=O)CC(=O)CF:

| bond | radicals formed | enthalpy of homolysis (kcal/mol) |
| --- | --- | --- |
| N-H | [NH]C(=O)CC(=O)CF + [H] (hydrogen atom) | 113.6 |
| C-F | [CH2]C(=O)CC(N)=O + [F] (fluorine atom) | 103.1 |
| C-N | [NH2] (amino radical) + O=[C]CC(=O)CF | 100.2 |
| C-H | NC(=O)[CH]C(=O)CF + [H] (hydrogen atom) | 90.6 |
| C-H | NC(=O)CC(=O)[CH]F + [H] (hydrogen atom) | 90.4 |
| C-C | NC(=O)C[C]=O + [CH2]F | 83.8 |
| C-C | [CH2]C(N)=O + O=[C]CF | 81.9 |
| C-C | N[C]=O + [CH2]C(=O)CF | 80.5 |

CC(C)c1cc2cccc(Cl)c2[nH]1:

| bond | radicals formed | enthalpy of homolysis (kcal/mol) |
| --- | --- | --- |
| C-H | CC(C)c1[c]c2cccc(Cl)c2[nH]1 + [H] (hydrogen atom) | 119.7 |
| C-H | CC(C)c1cc2cc[c]c(Cl)c2[nH]1 + [H] (hydrogen atom) | 114.7 |
| C-H | CC(C)c1cc2[c]ccc(Cl)c2[nH]1 + [H] (hydrogen atom) | 112.8 |
| C-H | CC(C)c1cc2c[c]cc(Cl)c2[nH]1 + [H] (hydrogen atom) | 112.3 |
| C-C | C[CH]C (isopropyl radical) + Clc1cccc2c[c][nH]c12 | 108.6 |
| C-H | [CH2]C(C)c1cc2cccc(Cl)c2[nH]1 + [H] (hydrogen atom) | 100.9 |
| C-Cl | CC(C)c1cc2ccc[c]c2[nH]1 + [Cl] (chlorine atom) | 98.0 |
| N-H | CC(C)C1=Cc2cccc(Cl)c2[N]1 + [H] (hydrogen atom) | 92.6 |
| C-H | C[C](C)c1cc2cccc(Cl)c2[nH]1 + [H] (hydrogen atom) | 82.6 |
| C-C | [CH3] (methyl radical) + C[CH]c1cc2cccc(Cl)c2[nH]1 | 73.6 |

CC(=O)Oc1ccc2nc(S)[nH]c2c1:

| bond | radicals formed | enthalpy of homolysis (kcal/mol) |
| --- | --- | --- |
| C-H | CC(=O)Oc1[c]cc2nc(S)[nH]c2c1 + [H] (hydrogen atom) | 115.0 |
| C-H | CC(=O)Oc1c[c]c2nc(S)[nH]c2c1 + [H] (hydrogen atom) | 114.9 |
| C-H | CC(=O)Oc1[c]c2[nH]c(S)nc2cc1 + [H] (hydrogen atom) | 113.9 |
| C-O | CC([O])=O + Sc1nc2cc[c]cc2[nH]1 | 99.9 |
| C-H | [CH2]C(=O)Oc1ccc2nc(S)[nH]c2c1 + [H] (hydrogen atom) | 98.4 |
| C-C | [CH3] (methyl radical) + O=[C]Oc1ccc2nc(S)[nH]c2c1 | 93.7 |
| N-H | CC(=O)Oc1ccc2c(c1)[N]C(S)=N2 + [H] (hydrogen atom) | 92.8 |
| C-S | CC(=O)Oc1ccc2n[c][nH]c2c1 + [SH] (sulfanyl radical) | 91.8 |
| S-H | CC(=O)Oc1ccc2nc([S])[nH]c2c1 + [H] (hydrogen atom) | 78.5 |
| C-O | C[C]=O (acetyl radical) + [O]c1ccc2nc(S)[nH]c2c1 | 72.4 |